One bond to hydrogen stretched or pressed, computed positions (Å) and forces (eV/Å, ±0.009). Atoms in the order of the SMILES, hydrogens last

molecule	bond	relaxed length (Å)	length (Å)	force on H, away from its neighbour (eV/Å)	energy above the relaxed shape (eV)
N/C=C/c1cccc(-c2cccs2)c1	C5–H19	1.082	0.996	3.855	0.153
COCO/C=C\N(C)C	C8–H18	1.097	0.966	6.065	0.350
O=C(Cc1ccc(Cl)cc1)SCB(O)O	C5–H18	1.082	1.190	-2.774	0.166
C[Si](C)(C)/C=C\[C@@H]1C[C@H]1S(C)(=O)=O	C9–H28	1.081	0.995	3.861	0.153
C=C(C)c1cccc(/C=C/CN)c1	C1–H15	1.081	0.951	6.701	0.383
C#CC[C@@H](C)OC(=O)Cc1ccc(N)cc1	C11–H26	1.083	1.299	-4.154	0.550

## N/C=C/c1cccc(-c2cccs2)c1

25
positions, forces
N 3.079 -2.691 2.409 0.010 0.005 -0.002
C 2.239 -1.974 1.568 -0.003 0.013 -0.006
C 1.140 -2.461 0.972 0.016 -0.019 0.003
C 0.205 -1.678 0.164 -0.023 0.078 -0.017
C -0.700 -2.344 -0.668 -0.016 3.701 0.078
C -1.590 -1.634 -1.465 0.003 0.061 0.021
C -1.597 -0.247 -1.450 0.004 0.022 -0.008
C -0.717 0.443 -0.609 -0.009 -0.045 0.008
C -0.750 1.908 -0.558 0.006 0.007 0.008
C -1.817 2.742 -0.780 -0.023 -0.038 -0.010
C -1.492 4.116 -0.635 0.012 0.044 0.003
C -0.180 4.310 -0.306 -0.001 -0.014 -0.012
S 0.660 2.824 -0.179 -0.003 0.008 0.007
C 0.166 -0.280 0.192 0.005 0.031 0.008
H 2.988 -3.691 2.351 -0.005 -0.003 0.003
H 4.041 -2.399 2.396 -0.009 -0.005 -0.002
H 2.510 -0.932 1.462 -0.007 -0.012 0.000
H 0.921 -3.520 1.069 0.003 0.006 0.002
H -0.697 -3.340 -0.694 0.015 -3.854 -0.096
H -2.276 -2.166 -2.110 0.014 -0.001 0.006
H -2.271 0.304 -2.090 -0.006 0.005 -0.003
H -2.806 2.376 -1.012 0.011 0.006 0.003
H -2.198 4.922 -0.761 0.007 -0.009 0.002
H 0.335 5.240 -0.139 -0.002 0.003 0.001
H 0.806 0.260 0.878 0.004 0.008 0.002

## COCO/C=C\N(C)C

22
positions, forces
C -0.801 -3.193 1.579 -0.007 0.019 -0.013
O -0.922 -3.000 0.179 -0.006 -0.008 -0.001
C -1.497 -1.775 -0.141 0.040 -0.009 -0.045
O -0.700 -0.676 0.231 -0.032 0.016 0.001
C 0.475 -0.597 -0.484 0.016 -0.058 -0.012
C 1.197 0.520 -0.645 0.011 0.060 0.006
N 0.998 1.816 -0.177 0.192 -0.108 0.020
C -0.349 2.199 0.202 3.404 0.024 4.592
C 1.644 2.828 -0.990 -0.007 0.003 -0.029
H -0.133 -2.455 2.022 0.008 0.001 0.006
H -1.780 -3.124 2.061 -0.003 -0.001 0.007
H -0.396 -4.189 1.725 0.003 -0.008 0.000
H -2.440 -1.632 0.389 -0.025 0.007 0.017
H -1.648 -1.787 -1.221 -0.003 -0.004 0.027
H 0.854 -1.535 -0.866 -0.002 0.014 0.007
H 2.128 0.385 -1.180 -0.005 -0.002 0.001
H -0.313 3.202 0.626 0.055 -0.026 0.100
H -0.948 2.209 -0.556 -3.730 0.038 -4.783
H -0.744 1.513 0.942 0.074 0.020 0.102
H 1.656 3.770 -0.447 0.001 0.012 0.009
H 1.130 2.985 -1.948 0.012 0.017 -0.007
H 2.672 2.537 -1.195 0.004 -0.004 -0.001

## O=C(Cc1ccc(Cl)cc1)SCB(O)O

25
positions, forces
O 1.119 0.294 2.251 -0.003 -0.001 -0.037
C 0.785 0.301 1.085 -0.002 0.009 0.023
C 1.646 -0.335 0.005 -0.006 -0.029 0.023
C 0.980 -0.517 -1.327 0.074 0.102 0.049
C 1.101 0.446 -2.327 1.428 2.057 0.432
C 0.451 0.298 -3.546 0.033 0.092 -0.016
C -0.330 -0.829 -3.761 0.021 -0.008 0.031
Cl -1.145 -1.023 -5.276 0.008 0.004 0.012
C -0.465 -1.806 -2.783 -0.019 0.004 -0.038
C 0.192 -1.642 -1.572 0.003 0.011 -0.004
S -0.698 1.063 0.536 -0.002 0.001 0.007
C -1.225 1.740 2.120 0.013 0.001 -0.003
B -1.053 0.740 3.334 0.016 0.016 -0.006
O -0.656 1.286 4.521 -0.011 -0.019 0.023
O -1.497 -0.543 3.177 -0.013 0.006 -0.035
H 2.527 0.302 -0.088 0.011 0.015 -0.013
H 1.986 -1.287 0.413 -0.006 -0.005 0.000
H 1.764 1.415 -2.133 -1.543 -2.261 -0.451
H 0.545 1.045 -4.320 -0.004 -0.001 -0.010
H -1.076 -2.675 -2.973 0.001 -0.005 0.002
H 0.085 -2.397 -0.804 0.005 0.018 -0.005
H -2.281 1.978 1.983 -0.015 0.001 -0.002
H -0.691 2.669 2.305 -0.001 -0.003 0.003
H -0.616 0.672 5.255 0.007 0.016 -0.015
H -1.383 -1.105 3.942 0.007 -0.021 0.033

## C[Si](C)(C)/C=C\[C@@H]1C[C@H]1S(C)(=O)=O

31
positions, forces
C -1.353 -1.585 -0.534 0.012 -0.020 -0.005
Si -1.301 -1.126 1.281 -0.006 -0.008 -0.011
C -2.937 -1.562 2.068 0.005 0.020 0.023
C 0.076 -2.072 2.118 0.004 -0.018 -0.005
C -1.063 0.717 1.510 -0.001 0.022 0.007
C -0.068 1.480 1.033 -0.010 -0.017 -0.007
C 1.048 0.995 0.202 0.017 -0.008 -0.002
C 2.396 1.655 0.278 -0.001 -0.029 0.011
C 1.530 1.888 -0.921 1.595 -3.343 0.442
S 2.020 1.137 -2.424 0.009 -0.057 -0.001
C 0.487 0.868 -3.257 0.004 0.002 0.048
O 2.775 2.086 -3.186 -0.005 0.006 0.013
O 2.585 -0.144 -2.105 0.012 -0.013 -0.007
H -0.373 -1.508 -1.007 -0.011 0.001 0.008
H -1.687 -2.618 -0.648 0.005 0.019 0.000
H -2.050 -0.948 -1.080 -0.005 0.000 -0.003
H -3.135 -2.632 1.987 -0.008 -0.008 -0.001
H -2.943 -1.302 3.128 -0.003 -0.004 -0.017
H -3.761 -1.031 1.589 0.009 -0.006 0.002
H 1.048 -1.839 1.682 -0.002 0.005 0.002
H 0.123 -1.836 3.181 -0.003 0.004 0.004
H -0.083 -3.148 2.019 0.004 0.009 0.001
H -1.808 1.238 2.108 0.013 -0.011 -0.006
H -0.047 2.545 1.252 0.002 0.011 0.006
H 1.078 -0.062 -0.022 0.008 -0.010 0.008
H 3.257 1.019 0.143 0.004 -0.007 0.007
H 2.516 2.491 0.951 -0.002 -0.005 -0.015
H 1.106 2.780 -1.044 -1.642 3.464 -0.460
H 0.739 0.410 -4.210 0.008 -0.015 -0.028
H 0.001 1.826 -3.417 -0.009 0.014 -0.008
H -0.132 0.201 -2.663 0.002 0.007 -0.004

## C=C(C)c1cccc(/C=C/CN)c1

28
positions, forces
C -0.103 0.002 3.680 0.774 0.496 -6.431
C 0.606 -0.913 3.005 -0.005 0.063 -0.152
C 1.275 -2.049 3.726 -0.009 0.029 -0.009
C 0.783 -0.831 1.537 -0.010 -0.009 0.009
C 1.908 -1.377 0.917 0.003 -0.006 0.011
C 2.075 -1.276 -0.462 0.040 -0.031 0.007
C 1.125 -0.644 -1.243 -0.048 0.037 -0.036
C -0.021 -0.095 -0.652 0.021 -0.018 0.035
C -1.067 0.585 -1.426 0.024 0.011 -0.067
C -0.981 0.979 -2.701 -0.010 -0.012 0.050
C -2.087 1.676 -3.424 0.013 0.009 0.019
N -1.605 2.956 -3.946 -0.019 -0.013 -0.018
C -0.176 -0.210 0.729 0.027 -0.004 -0.037
H -0.548 0.855 3.189 0.033 -0.034 -0.080
H -0.217 -0.071 4.621 -0.804 -0.515 6.633
H 2.360 -1.945 3.704 0.003 -0.002 0.000
H 0.964 -2.074 4.767 -0.001 -0.010 0.033
H 1.033 -3.005 3.262 -0.008 -0.008 -0.002
H 2.662 -1.877 1.507 0.007 -0.002 -0.001
H 2.953 -1.705 -0.925 -0.010 0.007 0.003
H 1.258 -0.592 -2.315 0.005 -0.004 0.013
H -1.986 0.791 -0.886 -0.019 0.004 0.015
H -0.069 0.832 -3.269 0.003 -0.003 -0.007
H -2.953 1.763 -2.758 0.003 -0.005 -0.003
H -2.396 1.073 -4.281 -0.005 0.000 -0.006
H -1.372 3.572 -3.179 0.003 0.008 0.009
H -2.328 3.412 -4.485 0.008 0.000 0.001
H -1.076 0.180 1.183 -0.020 0.007 0.012

## C#CC[C@@H](C)OC(=O)Cc1ccc(N)cc1

31
positions, forces
C 3.271 -3.588 -1.267 0.060 -0.076 -0.016
C 2.523 -2.673 -1.037 -0.067 0.076 0.023
C 1.636 -1.541 -0.781 0.028 -0.014 0.001
C 1.954 -0.353 -1.688 -0.038 0.019 0.005
C 1.742 -0.647 -3.152 -0.016 -0.006 0.003
O 1.042 0.715 -1.355 0.012 -0.020 -0.009
C 1.332 1.423 -0.250 -0.028 0.027 0.016
O 2.326 1.267 0.413 0.023 -0.008 -0.003
C 0.219 2.388 0.076 0.008 -0.021 -0.021
C -0.882 1.648 0.798 0.256 0.124 0.069
C -0.745 1.317 2.145 3.007 1.014 1.860
C -1.729 0.599 2.810 0.176 0.054 0.133
C -2.882 0.188 2.137 0.001 0.015 -0.053
N -3.904 -0.475 2.819 0.005 -0.009 -0.001
C -3.022 0.516 0.788 -0.028 -0.005 0.008
C -2.031 1.233 0.131 -0.027 -0.028 0.053
H 3.927 -4.402 -1.457 -0.007 0.012 0.001
H 0.597 -1.836 -0.944 -0.003 -0.006 -0.004
H 1.738 -1.229 0.258 -0.009 0.000 -0.007
H 2.969 -0.012 -1.493 0.018 0.001 0.004
H 0.706 -0.936 -3.332 0.015 0.002 0.002
H 2.391 -1.463 -3.462 0.006 -0.007 -0.009
H 1.967 0.232 -3.751 0.001 0.004 -0.004
H 0.637 3.171 0.704 -0.011 0.002 0.015
H -0.163 2.823 -0.844 -0.004 0.006 -0.011
H 0.324 1.680 2.787 -3.407 -1.162 -2.073
H -1.609 0.360 3.858 -0.007 -0.007 0.010
H -3.597 -0.987 3.629 -0.001 0.005 -0.007
H -4.491 -1.043 2.231 0.015 0.012 0.013
H -3.915 0.215 0.255 0.006 -0.004 0.000
H -2.154 1.472 -0.917 0.016 0.002 0.003